Deprotonation enthalpies (calculated, gas phase, 298.15 K, from a machine-learned potential, ±0.5 kcal/mol):

ONc1cc(CN2CCC3SCCCC32)no1

ion formed,atom,deprotonation enthalpy (kcal/mol)
O[N-]c1cc(CN2CCC3SCCCC32)no1,N,342.2
[O-]Nc1cc(CN2CCC3SCCCC32)no1,O,349.6

COCOC(=O)NCC#N

ion formed,atom,deprotonation enthalpy (kcal/mol)
COCOC(=O)[N-]CC#N,N,342.1
COCOC(=O)N[CH-]C#N,C,359.5

CC(=O)C1CCN(C)CC1

ion formed,atom,deprotonation enthalpy (kcal/mol)
[CH2-]C(=O)C1CCN(C)CC1,C,365.0
CC(=O)[C-]1CCN(C)CC1,C,366.4